Computed enthalpies of isomers (isolated molecules, 298.15 K, ±0.9 kJ/mol)

C10H12N2O2:

isomer: enthalpy above the lowest of these (kJ/mol)
NCC/C=C\c1cccc([N+](=O)[O-])c1: 4.9
NCC/C=C/c1cccc([N+](=O)[O-])c1: 0.0

C6H13NO:

CO/C=C\CN(C)C: 8.0
CO/C=C/CN(C)C: 0.0